# Reaction enthalpies from bond strengths, computed (gas phase, 298.15 K, bond dissociation enthalpies in kcal/mol, ±0.5 kcal/mol)

CS(=O)(=O)CS(=O)(=O)NCBr + methane, C → bromomethane, CBr + CNS(=O)(=O)CS(C)(=O)=O; broken Br-C in CS(=O)(=O)CS(=O)(=O)NCBr 66.9, C-H in methane, C 104.7; formed Br-C in bromomethane, CBr 70.2, C-H in CNS(=O)(=O)CS(C)(=O)=O 96.2; ΔH 171.6 - 166.4 = 5.2 kcal/mol

O=C(Br)CC(=O)C1CC1 + hydrogen chloride, Cl → O=C(Br)CCl + formylcyclopropane, O=CC1CC1; broken C-C in O=C(Br)CC(=O)C1CC1 77.5, Cl-H in hydrogen chloride, Cl 103.0; formed C-Cl in O=C(Br)CCl 75.5, C-H in formylcyclopropane, O=CC1CC1 89.6; ΔH 180.5 - 165.1 = 15.4 kcal/mol

N#CC(N)C[N+](=O)[O-] + hydrogen, [H][H] → nitromethane, C[N+](=O)[O-] + N#CCN; broken C-C in N#CC(N)C[N+](=O)[O-] 71.7, H-H in hydrogen, [H][H] 104.1; formed C-H in nitromethane, C[N+](=O)[O-] 101.0, C-H in N#CCN 83.9; ΔH 175.8 - 184.9 = -9.1 kcal/mol